## Enthalpies of isomers (calculated, isolated molecules, 298.15 K)

### C17H27NO (±0.8 kcal/mol)

| isomer | ΔH relative to the lowest isomer listed (kcal/mol) |
| --- | --- |
| Cc1cccc(NCC2(OC(C)C)CCCCC2)c1 | 4.1 |
| O=C(N[C@H]1CC[C@]23CCCC[C@@H]2CCC[C@H]13)C1CC1 | 0.0 |

### C6H15BN2O3 (±0.2 kcal/mol)

| isomer | ΔH relative to the lowest isomer listed (kcal/mol) |
| --- | --- |
| ONC[C@H]1CC[C@@H](B(O)O)CN1 | 1.4 |
| ONC[C@H]1CC[C@H](B(O)O)CN1 | 0.0 |

### C5H8ClP (±0.3 kcal/mol)

| isomer | ΔH relative to the lowest isomer listed (kcal/mol) |
| --- | --- |
| CP(C)[C@H]1C=C1Cl | 22.6 |
| CP(C)C=C=CCl | 0.0 |

### C8H11FO2 (±0.2 kcal/mol)

| isomer | ΔH relative to the lowest isomer listed (kcal/mol) |
| --- | --- |
| O=C(/C=C/[C@H](O)CF)C1CC1 | 0.8 |
| O=C(/C=C\[C@H](O)CF)C1CC1 | 0.0 |

### C7H9Cl (±0.18 kcal/mol)

| isomer | ΔH relative to the lowest isomer listed (kcal/mol) |
| --- | --- |
| C/C=C/C=C\C=C\Cl | 1.9 |
| C/C=C/C=C\C=C/Cl | 1.5 |
| C/C=C/C=C/C=C/Cl | 0.5 |
| C/C=C/C=C/C=C\Cl | 0.0 |

### C10H21N (±0.5 kcal/mol)

| isomer | ΔH relative to the lowest isomer listed (kcal/mol) |
| --- | --- |
| CC(C)[C@H]1CCC[C@@H]1N(C)C | 14.2 |
| CC[C@H]1CCCC[C@@H]1N(C)C | 10.9 |
| CC(C)[C@H]1CCCC[C@@H]1CN | 0.0 |

### C6H6O (±0.3 kcal/mol)

| isomer | ΔH relative to the lowest isomer listed (kcal/mol) |
| --- | --- |
| C#CC1=C[C@H]1CO | 25.8 |
| C#CCC#CCO | 12.7 |
| C#CC(=C)[C@H]1CO1 | 6.0 |
| CC#C[C@H]1CC1=O | 1.4 |
| O=C[C@@H]1[C@@H]2C=C[C@H]12 | 0.0 |

### C13H20N4O (±0.3 kcal/mol)

| isomer | ΔH relative to the lowest isomer listed (kcal/mol) |
| --- | --- |
| CC(C)(C)[C@H]1CCO[C@H](/N=C\c2cncnn2)C1 | 10.1 |
| CC(C)(C)[C@H]1CCO[C@@H](/N=C\c2cncnn2)C1 | 8.2 |
| CC(C)(C)[C@H]1CCO[C@H](/N=C/c2cncnn2)C1 | 2.2 |
| CC(C)(C)[C@H]1CCO[C@@H](/N=C/c2cncnn2)C1 | 0.0 |